## Calculated geometry (isolated molecules, Å, at the energy minimum)

18
C5H8O4S
O 1.9602 -0.8482 -0.9285
C -0.5896 0.8484 -1.2464
H -1.2568 0.0970 -1.6692
H -2.2639 3.3831 -2.1805
H 1.3678 -2.7005 3.2003
O -0.1105 -2.1356 -0.4344
C -0.0655 0.4100 0.1090
C -1.3422 2.1439 -1.1339
O -1.5317 2.7569 -0.1163
S 0.8300 -1.1106 -0.0848
H 0.2068 -3.1009 1.8020
H 2.2100 -0.7572 1.8745
C 0.9745 -2.4665 2.2220
C 1.4328 -1.4266 1.5334
H -0.8723 0.2280 0.8158
H 0.2254 0.9796 -1.9583
H 0.6188 1.1455 0.5283
O -1.7940 2.5535 -2.3327
SMILES: C=CS(=O)(=O)CCC(=O)O